Reaction enthalpies from bond strengths (computed, isolated molecules, 298.15 K, bond dissociation enthalpies in kJ/mol, from a machine-learned potential, ±2 kJ/mol):

CC(C)(C)c1nc(C#N)co1 + F (hydrogen fluoride) -> CC(C)(C)F + N#Cc1cocn1: ΔH 48.9 kJ/mol
  broken: C-C in CC(C)(C)c1nc(C#N)co1 470.6, F-H in F (hydrogen fluoride) 570.3
  formed: C-F in CC(C)(C)F 488.6, C-H in N#Cc1cocn1 503.4

CC(C)(C)c1nc(Cc2ccccc2)co1 + C (methane) -> Cc1coc(C(C)(C)C)n1 + Cc1ccccc1 (toluene): ΔH 11.6 kJ/mol
  broken: C-C in CC(C)(C)c1nc(Cc2ccccc2)co1 414.1, C-H in C (methane) 438.0
  formed: C-C in Cc1coc(C(C)(C)C)n1 465.8, C-H in Cc1ccccc1 (toluene) 374.7

CC(C)(C)c1nc(O)co1 + F (hydrogen fluoride) -> CF (fluoromethane) + CC(C)c1nc(O)co1: ΔH 69.2 kJ/mol
  broken: C-C in CC(C)(C)c1nc(O)co1 306.0, F-H in F (hydrogen fluoride) 570.3
  formed: C-F in CF (fluoromethane) 461.5, C-H in CC(C)c1nc(O)co1 345.6

CC(C)(C)c1nc(S(C)(=O)=O)co1 + Cl (hydrogen chloride) -> CC(C)(C)c1nc(S(=O)(=O)CCl)co1 + [H][H] (hydrogen): ΔH 87.8 kJ/mol
  broken: C-H in CC(C)(C)c1nc(S(C)(=O)=O)co1 438.4, Cl-H in Cl (hydrogen chloride) 431.1
  formed: C-Cl in CC(C)(C)c1nc(S(=O)(=O)CCl)co1 346.3, H-H in [H][H] (hydrogen) 435.4

CC(C)c1coc(Br)n1 + C (methane) -> CC(C)(C)c1coc(Br)n1 + [H][H] (hydrogen): ΔH 41.0 kJ/mol
  broken: C-H in CC(C)c1coc(Br)n1 361.0, C-H in C (methane) 438.0
  formed: C-C in CC(C)(C)c1coc(Br)n1 322.6, H-H in [H][H] (hydrogen) 435.4

CC(C)c1coc(C(C)C)n1 + ClCl (chlorine) -> CC(C)c1nc(C(C)C)c(Cl)o1 + Cl (hydrogen chloride): ΔH -109.7 kJ/mol
  broken: C-H in CC(C)c1coc(C(C)C)n1 505.7, Cl-Cl in ClCl (chlorine) 242.0
  formed: C-Cl in CC(C)c1nc(C(C)C)c(Cl)o1 426.3, H-Cl in Cl (hydrogen chloride) 431.1

CC(C)c1coc(C(F)(F)F)n1 + F (hydrogen fluoride) -> Fc1coc(C(F)(F)F)n1 + CCC (propane): ΔH 82.2 kJ/mol
  broken: C-C in CC(C)c1coc(C(F)(F)F)n1 463.7, F-H in F (hydrogen fluoride) 570.3
  formed: C-F in Fc1coc(C(F)(F)F)n1 540.0, C-H in CCC (propane) 411.8

CC(C)c1coc(C=O)n1 + BrBr (bromine) -> O=Cc1nc(Br)co1 + CC(C)Br: ΔH 0.3 kJ/mol
  broken: C-C in CC(C)c1coc(C=O)n1 460.8, Br-Br in BrBr (bromine) 192.5
  formed: C-Br in O=Cc1nc(Br)co1 355.2, C-Br in CC(C)Br 297.8